## Computed bonds broken and formed (gas phase, 298.15 K, bond dissociation enthalpies in kJ/mol, from a machine-learned potential, ±3 kJ/mol)

C=CCC(O)(OC)c1ccc([N+](=O)[O-])cc1 + Br → C=CCBr + COC(O)c1ccc([N+](=O)[O-])cc1: ΔH 45.3 kJ/mol
  broken: C-C in C=CCC(O)(OC)c1ccc([N+](=O)[O-])cc1 265.9, Br-H in Br 364.7
  formed: C-Br in C=CCBr 234.9, C-H in COC(O)c1ccc([N+](=O)[O-])cc1 350.4